## Calculated tautomeric equilibria (isolated molecules, 298.15 K, machine-learned potential, ±1.7 kJ/mol)

tautomer A: tautomer B | ΔH (A to B) (kJ/mol) | ΔG (A to B) (kJ/mol) | B at equilibrium (%)
- CCNNc1nnns1: CCN=NC1=NNNS1 | 122 | 122 | <1
- CCNNc1nnns1: CCNN=c1nn[nH]s1 | 63 | 63 | <1
- CCNNc1nnns1: CCNN=c1[nH]nns1 | 27 | 25 | <1